Tautomeric equilibria, calculated (isolated molecules, 298.15 K, machine-learned potential, ±2 kJ/mol):

tautomer A: tautomer B | ΔH (A to B) (kJ/mol) | ΔG (A to B) (kJ/mol) | B at equilibrium (%)
COC(O)=C1CCC=CC1CC#N: COC(=O)C1CCC=CC1CC#N | -114 | -113 | >99
COC(O)=C1CCC=CC1CF: COC(=O)C1CCC=CC1CF | -117 | -114 | >99
COC(O)=C1CCC=CC1c1ccccc1: COC(=O)C1CCC=CC1c1ccccc1 | -118 | -116 | >99
COC(O)=C1CCC=CC1c1ccncc1: COC(=O)C1CCC=CC1c1ccncc1 | -116 | -114 | >99
COC1CCC=CC1C=C(C)O: COC1CCC=CC1CC(C)=O | -32 | -32 | >99
C=C(O)CC1C=CCCC1OC: COC1CCC=CC1CC(C)=O | -53 | -51 | >99
COc1ccc(C2C=CCCC2=[N+]([O-])O)cc1: COc1ccc(C2C=CCCC2[N+](=O)[O-])cc1 | -49 | -50 | >99